Geometry and vibrations, computed (gas phase, Å, at the energy minimum)

CC#CCC(=O)O/N=C\S, C6H7NO2S

17
CC#CCC(=O)O/N=C\S C6H7NO2S
S 1.027 -1.492 2.371
H -1.393 2.850 1.805
H 0.377 -0.602 1.610
C -0.488 2.818 1.202
H 0.348 2.568 1.853
H -1.857 -0.299 -1.926
H -0.313 3.813 0.797
H -0.583 0.515 -2.811
O 0.278 -1.404 -0.390
O 0.439 -1.832 -2.618
C 1.348 -2.624 1.086
C -0.717 1.034 -0.765
C 0.047 -1.167 -1.711
N 1.024 -2.580 -0.151
C -0.615 1.839 0.126
C -0.830 0.064 -1.852
H 1.908 -3.502 1.376

Frequencies (harmonic, cm-1): 20, 25, 35, 46, 121, 139, 191, 246, 287, 338, 362, 376, 459, 502, 573, 601, 667, 757, 798, 889, 909, 944, 958, 1045, 1057, 1059, 1169, 1204, 1255, 1320, 1335, 1421, 1460, 1492, 1493, 1622, 1849, 2324, 2693, 3049, 3054, 3118, 3122, 3127, 3200
Zero-point energy: 3.268 eV
Entropy at 298.15 K (vibrations below 60 cm^-1 counted as 60): 454.4 J/(mol K)
Rotational constants (GHz): 1.116, 0.920, 0.514

COC(=O)CC(C)(C)c1ccnnn1, C9H13N3O2

27
COC(=O)CC(C)(C)c1ccnnn1 C9H13N3O2
C -1.645 2.025 2.184
C 0.929 -0.246 0.596
H -1.892 3.045 2.444
H -0.113 -1.987 -0.147
C -0.296 0.350 1.264
O -0.582 -1.333 -2.624
H 2.733 0.349 -0.403
C 1.653 -1.108 1.637
H -0.942 0.084 -4.101
H 1.399 1.486 -0.638
O -0.756 0.639 -1.570
H -1.512 -1.584 -4.393
N -1.232 -0.539 1.624
H 2.519 -1.590 1.182
H 1.360 -1.613 -1.022
C -0.341 -0.493 -1.608
N -2.336 -0.156 2.239
H 2.273 1.430 0.903
H 0.988 -1.876 2.028
N -2.559 1.113 2.528
H -2.381 -0.513 -3.258
C -0.473 1.695 1.538
H 2.001 -0.495 2.468
C 1.882 0.829 0.082
C -1.410 -0.792 -3.660
H 0.245 2.447 1.252
C 0.485 -1.167 -0.545

Frequencies (harmonic, cm-1): 28, 44, 65, 120, 144, 159, 174, 213, 254, 259, 283, 304, 316, 334, 338, 360, 417, 486, 545, 596, 602, 685, 724, 765, 817, 863, 882, 911, 940, 959, 977, 999, 1008, 1024, 1040, 1046, 1107, 1146, 1174, 1180, 1186, 1211, 1224, 1258, 1265, 1330, 1344, 1390, 1398, 1423, 1426, 1455, 1481, 1496, 1497, 1502, 1508, 1511, 1528, 1578, 1614, 1788, 3033, 3038, 3060, 3066, 3106, 3108, 3111, 3131, 3134, 3148, 3181, 3195, 3228
Zero-point energy: 5.966 eV
Entropy at 298.15 K (vibrations below 60 cm^-1 counted as 60): 487.5 J/(mol K)
Rotational constants (GHz): 1.007, 0.519, 0.431